Conformers, computed (gas phase, atoms numbered as in the SMILES, hydrogens last, from a machine-learned potential, ±0.4 kJ/mol)

CC(=O)NCC(=O)[C@H](O)NC(C)=O

conformer	shape	relative energy (kJ/mol)
1	C1-C2-N4-C5 -172°; C2-N4-C5-C6 65°; N4-C5-C6-O7 22°; C5-C6-C8-O9 -46°; C6-C8-O9-H21 179°; hydrogen bond O9-H···O13 2.09 Å	0.00
2	C1-C2-N4-C5 175°; C2-N4-C5-C6 -64°; N4-C5-C6-O7 155°; C5-C6-C8-O9 -49°; C6-C8-O9-H21 -177°; hydrogen bond O9-H···O13 2.04 Å	1.43
3	C1-C2-N4-C5 168°; C2-N4-C5-C6 -98°; N4-C5-C6-O7 3°; C5-C6-C8-O9 -40°; C6-C8-O9-H21 179°; hydrogen bond O9-H···O13 2.10 Å	5.68
4	C1-C2-N4-C5 -180°; C2-N4-C5-C6 -174°; N4-C5-C6-O7 0°; C5-C6-C8-O9 177°; C6-C8-O9-H21 -3°; hydrogen bond O9-H···O7 2.01 Å	5.73
5	C1-C2-N4-C5 -176°; C2-N4-C5-C6 82°; N4-C5-C6-O7 159°; C5-C6-C8-O9 -168°; C6-C8-O9-H21 -8°; hydrogen bond O9-H···O7 1.94 Å	6.14

CC(=O)O[C@H](O)C(=O)CC(F)F

conformer	shape	relative energy (kJ/mol)
1	C1-C2-O4-C5 177°; C2-O4-C5-O6 -138°; O4-C5-O6-H17 -92°; O4-C5-C7-O8 105°; C5-C7-C9-C10 121°; hydrogen bond O6-H···O8 2.09 Å	0.00
2	C1-C2-O4-C5 -178°; C2-O4-C5-O6 -69°; O4-C5-O6-H17 76°; O4-C5-C7-O8 -111°; C5-C7-C9-C10 170°; hydrogen bond O6-H···O3 2.23 Å	1.00
3	C1-C2-O4-C5 177°; C2-O4-C5-O6 72°; O4-C5-O6-H17 -76°; O4-C5-C7-O8 -36°; C5-C7-C9-C10 -91°	2.80
4	C1-C2-O4-C5 -178°; C2-O4-C5-O6 -69°; O4-C5-O6-H17 73°; O4-C5-C7-O8 -93°; C5-C7-C9-C10 -57°; hydrogen bond O6-H···O3 2.19 Å	3.11

CC(=O)O[C@H](O)C(=O)CCC(=O)O

conformer	shape	relative energy (kJ/mol)
1	C1-C2-O4-C5 -179°; C2-O4-C5-O6 -144°; O4-C5-O6-H18 -87°; O4-C5-C7-O8 96°; C5-C7-C9-C10 151°; hydrogen bond O6-H···O8 2.10 Å	0.00
2	C1-C2-O4-C5 178°; C2-O4-C5-O6 76°; O4-C5-O6-H18 -86°; O4-C5-C7-O8 -41°; C5-C7-C9-C10 -108°; hydrogen bond O6-H···O12 1.84 Å	0.99
3	C1-C2-O4-C5 173°; C2-O4-C5-O6 66°; O4-C5-O6-H18 -64°; O4-C5-C7-O8 -22°; C5-C7-C9-C10 153°; hydrogen bond O6-H···O3 2.06 Å	2.49
4	C1-C2-O4-C5 -178°; C2-O4-C5-O6 -68°; O4-C5-O6-H18 73°; O4-C5-C7-O8 -106°; C5-C7-C9-C10 -173°; hydrogen bond O6-H···O3 2.19 Å	4.69
5	C1-C2-O4-C5 173°; C2-O4-C5-O6 -131°; O4-C5-O6-H18 -99°; O4-C5-C7-O8 112°; C5-C7-C9-C10 -174°; hydrogen bond O6-H···O8 2.04 Å	9.11